Isomers (calculated, gas phase, 298.15 K)

**C8H13NO2 (±0.9 kJ/mol)**

isomer: ΔH relative to the lowest isomer listed (kJ/mol)
C=C/C=C(\C(=O)CO)N(C)C: 0
C=C/C=C(/C(=O)CO)N(C)C: 5

**C6H11N (±0.7 kJ/mol)**

C=C/C=N/C(C)C: 0
C=C/C=N\C(C)C: 17

**C14H16BrNO (±3 kJ/mol)**

C[C@H](c1ccc(C#N)c(Br)c1)[C@H]1CCCOC1: 0
C#CCC(=O)c1cc(Br)ccc1NC(C)(C)C: 113

**C9H10O4S (±3 kJ/mol)**

CS(=O)(=O)COC(=O)c1ccccc1: 0
CS(=O)(=O)CC(=O)c1cccc(O)c1: 14